**Electron affinities of radicals (calculated, isolated molecules, 298.15 K, machine-learned potential, ±0.5 kcal/mol)**

radical	anion	electron affinity (kcal/mol)
C#Cc1cc(OC([CH2])=O)cc(N(C)C)c1	C#Cc1cc(OC([CH2-])=O)cc(N(C)C)c1	52.0
C#Cc1cc([S])cc(N(C)C)c1	C#Cc1cc([S-])cc(N(C)C)c1	56.6
C#Cc1cc([O])cc(C=O)c1	C#Cc1cc([O-])cc(C=O)c1	68.4
[C]#Cc1cc(S)cc(N(C)C)c1	[C-]#Cc1cc(S)cc(N(C)C)c1	74.1
C#Cc1cc([O])cc([N+](=O)[O-])c1	C#Cc1cc([O-])cc([N+](=O)[O-])c1	74.3
[C]#Cc1cc(SC)cc(C(C)C)c1	[C-]#Cc1cc(SC)cc(C(C)C)c1	74.7
[C]#Cc1cc(OC(C)=O)cc(N(C)C)c1	[C-]#Cc1cc(OC(C)=O)cc(N(C)C)c1	75.3
[C]#Cc1cc(OC)cc(C(F)(F)F)c1	[C-]#Cc1cc(OC)cc(C(F)(F)F)c1	81.2
[C]#Cc1cc(O)cc(C=O)c1	[C-]#Cc1cc(O)cc(C=O)c1	82.3
[C]#Cc1cc(O)cc([N+](=O)[O-])c1	[C-]#Cc1cc(O)cc([N+](=O)[O-])c1	86.1